Calculated bond dissociation enthalpies of CSC1CCC(C=O)S1 (gas phase, 298.15 K, machine-learned potential, ±2 kJ/mol)

| bond | radicals formed | bond dissociation enthalpy (kJ/mol) |
| --- | --- | --- |
| C-S | C[S] + O=CC1CC[CH]S1 | 274.5 |
| C-S | methyl radical, [CH3] + O=CC1CCC([S])S1 | 300.5 |
| C-C | CSC1CC[CH]S1 + formyl radical, [CH]=O | 316.1 |
| C-H | CSC1CC[C](C=O)S1 + hydrogen atom, [H] | 336.5 |
| C-H | CS[C]1CCC(C=O)S1 + hydrogen atom, [H] | 370.8 |
| C-H | CSC1CCC([C]=O)S1 + hydrogen atom, [H] | 379.3 |
| C-H | [CH2]SC1CCC(C=O)S1 + hydrogen atom, [H] | 393.6 |
| C-H | CSC1[CH]CC(C=O)S1 + hydrogen atom, [H] | 413.1 |
| C-H | CSC1C[CH]C(C=O)S1 + hydrogen atom, [H] | 418.0 |